**Geometry, calculated (isolated molecules, Å, at the energy minimum)**

16
C8H5FN2
H -1.80 -3.05 0.76
N -0.53 3.07 -2.01
C -1.20 -2.17 0.58
C -1.64 -1.09 -0.17
H -2.63 -1.10 -0.61
H 2.35 0.86 0.72
H 2.25 2.90 -0.46
C 0.33 2.68 -1.34
C 1.45 1.06 0.15
C 0.08 -2.07 1.11
C -0.80 0.01 -0.35
F 0.54 -3.09 1.84
H -1.14 0.85 -0.93
C 1.41 2.23 -0.52
N 0.89 -1.06 0.97
C 0.46 -0.01 0.24
SMILES: N#C/C=C\c1cccc(F)n1

23
C8H11F2NO
C -2.29 -1.61 -2.84
C -1.82 -1.64 -1.46
H -0.10 -0.36 -1.79
H -0.13 -0.09 2.73
H 1.63 -1.60 1.85
H 0.82 3.07 1.23
H 1.53 3.19 -0.39
F 2.90 -0.11 1.51
N -0.55 -0.51 0.27
C -2.67 -1.56 -3.99
H 2.29 2.15 0.83
O 0.54 1.47 -0.07
F 2.26 -0.70 3.52
H -3.01 -1.53 -4.99
H -2.67 -1.68 -0.78
H -1.55 0.50 -1.29
C 1.85 -0.60 2.23
H 0.96 1.29 2.57
C -0.97 -0.42 -1.12
C 1.34 2.52 0.45
C 0.67 0.34 2.14
H -1.23 -2.54 -1.29
C 0.18 0.43 0.72
SMILES: C#CCC/N=C(/CC(F)F)OC

16
C5H5NO5
O 3.03 0.57 -0.11
O -2.65 -2.19 0.56
H -2.63 -3.11 0.28
O -0.53 0.55 -0.33
H -1.54 -0.02 1.40
N 1.46 3.57 -0.46
H 2.86 0.10 0.72
C -1.64 -1.57 -0.07
C -1.61 -0.11 0.32
C 0.67 0.28 0.18
H -2.52 0.38 -0.03
C 1.61 2.43 -0.52
C 1.79 0.96 -0.60
H 1.68 0.67 -1.65
O -0.87 -2.10 -0.83
O 0.89 -0.40 1.15
SMILES: N#C[C@@H](O)C(=O)OCC(=O)O

18
C10H6O2
H -4.29 -0.16 1.07
C -1.16 -0.00 0.59
C -0.14 -0.05 -0.42
H 5.58 0.30 -0.59
H 1.56 -0.27 -3.21
C 3.34 0.12 -0.89
O 1.14 0.09 0.02
C 1.18 -0.17 -2.21
H -0.25 0.27 2.54
C 4.53 0.21 -0.74
C -0.17 -0.21 -1.77
C -2.50 0.10 2.37
H -1.06 -0.34 -2.37
H -2.87 0.18 3.37
C -1.13 0.14 1.94
C 1.94 0.01 -1.09
O -2.44 -0.14 0.15
C -3.24 -0.07 1.25
SMILES: C#Cc1ccc(-c2ccco2)o1

20
C8H7N3OS
C 1.84 -1.44 2.68
H 0.36 1.50 3.00
H 2.40 -2.33 2.89
N -0.09 0.42 0.35
C -1.25 0.01 -3.15
C 1.55 -0.35 3.47
C -1.00 0.51 -1.85
S -2.34 2.24 -2.87
C 0.76 0.55 2.70
H 1.87 -0.21 4.49
C -2.01 0.90 -3.85
H -0.88 -0.94 -3.51
C -0.20 -0.23 -0.83
H -2.36 0.83 -4.87
N 1.25 -1.24 1.46
H -0.55 1.31 0.42
H 1.26 -1.84 0.65
O 0.30 -1.32 -1.08
C 0.60 -0.04 1.47
N -1.53 1.69 -1.56
SMILES: O=C(Nc1ccc[nH]1)c1ccsn1

25
C11H11NS2
C -0.51 -1.00 4.22
S -0.04 2.45 -2.66
H -0.84 -0.25 4.94
H 1.16 0.23 3.49
H -2.44 -2.09 -1.22
H 3.07 1.42 -4.13
H 0.09 -1.73 4.78
C -0.74 -0.85 -1.14
C 1.25 2.53 -3.77
H -0.09 -1.56 -1.64
C -1.69 -1.68 3.70
C 0.08 -0.49 1.84
H -0.76 -1.08 1.48
C -2.02 -1.14 -0.91
H 2.40 -0.12 -2.10
C 2.17 1.55 -3.54
N -2.62 -2.21 3.27
C 0.32 -0.36 3.14
H 1.27 3.30 -4.53
H -0.86 1.12 -0.35
C -0.10 0.44 -0.73
C 0.63 1.09 -1.87
C 1.81 0.72 -2.45
S 1.13 0.17 0.60
H -2.67 -0.44 -0.42
SMILES: C=C[C@@H](S/C=C/CC#N)c1cccs1